Relaxed molecules: computed positions (Å); atoms in the order of the SMILES, hydrogens last

C=CCO[C@@H](C=C)c1ccc(OC)cc1

atom x y z
C1 2.242 -0.523 -3.143
C2 2.951 -0.626 -2.021
C3 2.692 0.209 -0.806
O4 2.445 -0.574 0.354
C5 1.240 -1.333 0.280
C6 1.273 -2.254 1.466
C7 0.262 -2.473 2.303
C8 0.016 -0.456 0.217
C9 -1.020 -0.739 -0.674
C10 -2.163 0.043 -0.713
C11 -2.286 1.139 0.141
O12 -3.439 1.850 0.031
C13 -3.592 2.958 0.895
C14 -1.256 1.442 1.030
C15 -0.118 0.640 1.061
H16 1.418 0.177 -3.216
H17 2.465 -1.123 -4.014
H18 3.766 -1.338 -1.951
H19 1.861 0.894 -0.995
H20 3.574 0.801 -0.557
H21 1.263 -1.946 -0.630
H22 2.216 -2.771 1.600
H23 0.364 -3.173 3.121
H24 -0.686 -1.966 2.193
H25 -0.928 -1.584 -1.345
H26 -2.970 -0.173 -1.399
H27 -2.822 3.710 0.712
H28 -3.559 2.652 1.942
H29 -4.567 3.378 0.671
H30 -1.325 2.289 1.695
H31 0.682 0.872 1.751

Angles: C1–C2–C3 123°, C2–C3–O4 113°, C3–O4–C5 113°, O4–C5–C6 105°, O4–C5–C8 112°, C6–C5–C8 114°, C5–C6–C7 126°, C5–C8–C9 121°, C5–C8–C15 121°, C9–C8–C15 118°, C8–C9–C10 121°, C9–C10–C11 120°, C10–C11–O12 116°, C10–C11–C14 120°, O12–C11–C14 124°, C11–O12–C13 117°, C11–C14–C15 120°, C8–C15–C14 121°

CN(Cc1ccncc1)C(=O)CS(C)(=O)=O

atom x y z
C1 0.100 -2.073 -1.784
N2 -0.079 -0.876 -0.982
C3 -0.713 -1.036 0.313
C4 0.251 -1.125 1.472
C5 1.626 -1.224 1.303
C6 2.439 -1.312 2.428
N7 1.982 -1.304 3.681
C8 0.658 -1.202 3.834
C9 -0.237 -1.112 2.777
C10 0.275 0.321 -1.504
O11 0.715 0.457 -2.638
C12 0.120 1.546 -0.622
S13 -1.423 2.390 -0.924
C14 -1.288 2.956 -2.586
O15 -2.469 1.408 -0.860
O16 -1.460 3.527 -0.054
H17 0.538 -2.857 -1.168
H18 0.759 -1.843 -2.614
H19 -0.857 -2.421 -2.174
H20 -1.434 -0.237 0.477
H21 -1.298 -1.954 0.269
H22 2.066 -1.229 0.315
H23 3.513 -1.391 2.316
H24 0.298 -1.190 4.854
H25 -1.298 -1.024 2.972
H26 0.120 1.351 0.449
H27 0.923 2.240 -0.860
H28 -1.078 2.112 -3.237
H29 -0.496 3.697 -2.639
H30 -2.252 3.406 -2.816

Angles: C1–N2–C3 117°, C1–N2–C10 119°, C3–N2–C10 124°, N2–C3–C4 114°, C3–C4–C5 123°, C3–C4–C9 120°, C5–C4–C9 117°, C4–C5–C6 119°, C5–C6–N7 124°, C6–N7–C8 117°, N7–C8–C9 124°, C4–C9–C8 119°, N2–C10–O11 123°, N2–C10–C12 118°, O11–C10–C12 119°, C10–C12–S13 112°, C12–S13–C14 104°, C12–S13–O15 107°, C12–S13–O16 107°, C14–S13–O15 109°, C14–S13–O16 109°, O15–S13–O16 120°